Tautomeric equilibria, computed (isolated molecules, 298.15 K, ±0.4 kcal/mol)

tautomer A     tautomer B     ΔH (A to B) (kcal/mol)  ΔG (A to B) (kcal/mol)
NCCC(=O)NCC=O  NCC=C(O)NC=CO  26.6                    27.2
NCCC(=O)NCC=O  NCCC(=O)NC=CO  4.5                     5.0
NCCC(=O)NCC=O  NCCC(O)=NC=CO  12.6                    13.3
NCCC(=O)NCC=O  NCC=C(O)NCC=O  20.7                    21.1
NCCC(=O)NCCO   NCCC(O)=NCCO   10.4                    10.9
NCCC(=O)NCCO   NCC=C(O)NCCO   21.4                    21.7
NCCC(=O)NCF    NCC=C(O)NCF    18.9                    19.5
NCCC(=O)NCF    NCCC(O)=NCF    12.3                    12.8